# Calculated tautomeric equilibria (isolated molecules, 298.15 K, from a machine-learned potential, ±0.3 kcal/mol)

tautomer A: tautomer B; ΔH (A to B) (kcal/mol); ΔG (A to B) (kcal/mol)
- OCN=C(S)NCF: OCNC(=S)NCF; -13.2; -12.7
- OCNC(S)=NCF: OCNC(=S)NCF; -12.8; -12.1
- OCN=C(S)NCl: OCNC(=S)NCl; -16.2; -16.1
- OCNC(S)=NCl: OCNC(=S)NCl; -4.6; -4.6